**Conformers (calculated, isolated molecules, atoms numbered as in the SMILES, hydrogens last, from a machine-learned potential, ±0.004 eV)**

**C=C[C@@H]1C=C(COC)C1**

conformer: shape, relative energy (eV)
- 1: C1-C2-C3-C4 -130°; C4-C5-C6-O7 -128°; C5-C6-O7-C8 68°, 0.000
- 2: C1-C2-C3-C4 -130°; C4-C5-C6-O7 126°; C5-C6-O7-C8 -67°, 0.003
- 3: C1-C2-C3-C4 -131°; C4-C5-C6-O7 129°; C5-C6-O7-C8 178°, 0.019

**C=C[C@@H]1C=C(c2ccc(OC)cc2)C1**

- 1: C1-C2-C3-C4 -130°; C4-C5-C6-C7 178°; C8-C9-O10-C11 180°, 0.000
- 2: C1-C2-C3-C4 -2°; C4-C5-C6-C7 -175°; C8-C9-O10-C11 1°, 0.008
- 3: C1-C2-C3-C4 -4°; C4-C5-C6-C7 176°; C8-C9-O10-C11 179°, 0.017

**C=C[C@@H]1C=C(c2cccs2)C1**

- 1: C1-C2-C3-C4 -130°; C4-C5-C6-C7 177°, 0.000
- 2: C1-C2-C3-C4 -3°; C4-C5-C6-C7 -179°, 0.014
- 3: C1-C2-C3-C4 -3°; C4-C5-C6-C7 5°, 0.049

**C=C[C@@H]1C=CC1**

- 1: C1-C2-C3-C4 -131°, 0.000
- 2: C1-C2-C3-C4 -3°, 0.015

**C=CCC1=C[C@@H](C(=C)C)C1**

- 1: C1-C2-C3-C4 -117°; C2-C3-C4-C5 -116°; C5-C6-C7-C8 -2°, 0.000
- 2: C1-C2-C3-C4 -115°; C2-C3-C4-C5 -114°; C5-C6-C7-C8 -140°, 0.011
- 3: C1-C2-C3-C4 116°; C2-C3-C4-C5 115°; C5-C6-C7-C8 -139°, 0.016
- 4: C1-C2-C3-C4 15°; C2-C3-C4-C5 -113°; C5-C6-C7-C8 -136°, 0.023
- 5: C1-C2-C3-C4 -13°; C2-C3-C4-C5 110°; C5-C6-C7-C8 -140°, 0.029

**C=CCC1=C[C@@H]([C@H]2CO2)C1**

- 1: C1-C2-C3-C4 13°; C2-C3-C4-C5 -106°; C5-C6-C7-C8 -26°, 0.000
- 2: C1-C2-C3-C4 -116°; C2-C3-C4-C5 -117°; C5-C6-C7-C8 -155°, 0.008
- 3: C1-C2-C3-C4 115°; C2-C3-C4-C5 117°; C5-C6-C7-C8 -156°, 0.010
- 4: C1-C2-C3-C4 -118°; C2-C3-C4-C5 -120°; C5-C6-C7-C8 -28°, 0.021
- 5: C1-C2-C3-C4 117°; C2-C3-C4-C5 117°; C5-C6-C7-C8 -28°, 0.024